Electron affinities of radicals (computed, isolated molecules, 298.15 K, ±0.5 kcal/mol)

{"radical": "[O]C1CCCC1Br", "anion": "[O-]C1CCCC1Br", "electron_affinity_kcal_per_mol": 56.2}
{"radical": "C[CH]C(=O)CCO", "anion": "C[CH-]C(=O)CCO", "electron_affinity_kcal_per_mol": 48.2}
{"radical": "CCC(=O)[CH]CO", "anion": "CCC(=O)[CH-]CO", "electron_affinity_kcal_per_mol": 49.3}
{"radical": "CCC(=O)CC[O]", "anion": "CCC(=O)CC[O-]", "electron_affinity_kcal_per_mol": 54.2}
{"radical": "[NH]CC(=O)SCC1CC1", "anion": "[NH-]CC(=O)SCC1CC1", "electron_affinity_kcal_per_mol": 28.6}
{"radical": "N[CH]C(=O)SCC1CC1", "anion": "N[CH-]C(=O)SCC1CC1", "electron_affinity_kcal_per_mol": 33.6}
{"radical": "CCC1=CC([S])C1", "anion": "CCC1=CC([S-])C1", "electron_affinity_kcal_per_mol": 47.9}
{"radical": "CC(F)C[CH]C(=O)O", "anion": "CC(F)C[CH-]C(=O)O", "electron_affinity_kcal_per_mol": 46.2}
{"radical": "CC(F)CCC([O])=O", "anion": "CC(F)CCC(=O)[O-]", "electron_affinity_kcal_per_mol": 82.0}
{"radical": "[O]B(O)C1CCNC1", "anion": "[O-]B(O)C1CCNC1", "electron_affinity_kcal_per_mol": 70.8}
{"radical": "C=C(C)[CH]C(=O)OO", "anion": "C=C(C)[CH-]C(=O)OO", "electron_affinity_kcal_per_mol": 50.3}
{"radical": "C=C(C)CC(=O)O[O]", "anion": "C=C(C)CC(=O)O[O-]", "electron_affinity_kcal_per_mol": 58.2}
{"radical": "COC(=O)[CH]C(C)(C)F", "anion": "COC(=O)[CH-]C(C)(C)F", "electron_affinity_kcal_per_mol": 44.3}
{"radical": "C=C(C)CC(C)[O]", "anion": "C=C(C)CC(C)[O-]", "electron_affinity_kcal_per_mol": 49.2}
{"radical": "CC(C)CO[O]", "anion": "CC(C)CO[O-]", "electron_affinity_kcal_per_mol": 29.8}